# Conformers of O=C[C@@H](/C=C/c1ccco1)CF, computed (gas phase, atoms numbered as in the SMILES, hydrogens last, ±0.4 kJ/mol)

conformer: shape | energy above the lowest (kJ/mol)
1: O1-C2-C3-C4 -129°; C2-C3-C4-C5 125°; C4-C5-C6-C7 -180°; C2-C3-C11-F12 171° | 0.00
2: O1-C2-C3-C4 139°; C2-C3-C4-C5 -109°; C4-C5-C6-C7 -180°; C2-C3-C11-F12 -61° | 0.41
3: O1-C2-C3-C4 -8°; C2-C3-C4-C5 -135°; C4-C5-C6-C7 -179°; C2-C3-C11-F12 57° | 1.09
4: O1-C2-C3-C4 115°; C2-C3-C4-C5 108°; C4-C5-C6-C7 -178°; C2-C3-C11-F12 -56° | 2.79